Computed geometry (isolated molecules, Å, at the energy minimum)

21
C6H11NO3
C -1.2395 -0.4692 0.2428
H -1.2112 -0.9862 1.2062
H 1.8117 -3.1968 -1.4481
H -0.0212 -0.2796 -1.5149
C -1.5549 0.9798 0.5163
C 0.0807 -0.6641 -0.4951
H -2.0837 -0.8715 -0.3144
H 2.1335 -0.0332 -0.2850
H -1.8065 3.0919 0.8294
O 1.5965 -2.2668 -1.3705
C 0.4164 -2.1366 -0.5924
C 1.1768 0.1231 0.2095
H 1.5162 2.1590 0.8664
O -0.8300 3.1490 0.8174
H 0.9407 2.0251 -0.7973
H 1.2696 -0.2323 1.2395
N -0.4994 1.8021 0.6862
O -2.6974 1.4190 0.6364
H 0.5674 -2.5421 0.4145
C 0.8505 1.6039 0.2080
H -0.4162 -2.6745 -1.0551

Structure: O=C1C[C@H](CO)CCN1O

14
C5H7FO
H 0.0836 1.4406 -0.7347
C 1.7998 -0.7786 -0.7640
C 0.9953 -0.2141 0.3665
H -1.3072 0.2821 1.7735
C -0.1718 0.6015 -0.1042
H 0.6674 -1.0514 0.9859
H -1.5041 -1.1600 -0.2684
H -1.8525 1.7276 0.8137
O 1.6759 -0.6124 -1.9268
C -1.4654 -0.0900 -0.4118
F 2.7939 -1.5671 -0.2888
H -2.0496 0.2777 -1.2401
C -1.3462 0.7754 0.8134
H 1.6810 0.3687 0.9857

Structure: O=C(F)CC1CC1

26
C11H10N2O3
H -0.7428 -1.4985 2.8051
N 1.3944 2.3591 -3.2647
C -0.6270 0.0190 -1.1882
H -0.0661 0.1459 -3.2706
C 0.2043 1.7913 0.2198
C -1.6807 0.9105 2.2246
C 0.7235 1.7542 -2.1060
C 0.2156 -3.5135 1.3763
H -1.1902 -0.8974 -1.3038
H -2.0232 -0.6532 0.9030
C -0.5271 0.6142 0.0693
N -2.0425 1.6784 3.0098
H 1.4059 3.2830 -0.7782
C -0.2095 -1.0355 1.9749
H -0.1837 -3.8030 2.3398
O 2.0407 3.3783 -3.0747
O 1.2670 1.8028 -4.3448
C 0.8378 2.3712 -0.8708
H 0.6330 -0.4753 2.3834
H 1.0290 -1.7865 0.3083
C -1.1741 -0.0667 1.2571
C -0.0011 0.5873 -2.2889
H 0.9024 -4.2090 0.9132
C 0.2858 -2.0951 1.0347
O -0.7389 -2.9292 0.4824
H 0.2676 2.2676 1.1890

Structure: N#C[C@H](C[C@H]1CO1)c1ccc([N+](=O)[O-])cc1